Effects of one substituent, calculated (isolated molecules, 298.15 K, ±2 kJ/mol)

**Bond dissociation enthalpy**

| substituent | molecule | product | bond dissociation enthalpy (kJ/mol) |
| --- | --- | --- | --- |
| acetyl | CC(=O)CC(O)COO | CC(=O)CC([O])COO + [H] | 440.9 |
| benzyl | OOCC(O)CCc1ccccc1 | [O]C(CCc1ccccc1)COO + [H] | 453.6 |
| methoxycarbonyl | COC(=O)CC(O)COO | COC(=O)CC([O])COO + [H] | 439.0 |
| methylsulfonyl | CS(=O)(=O)CC(O)COO | CS(=O)(=O)CC([O])COO + [H] | 458.6 |
| aminomethyl | NCCC(O)COO | NCCC([O])COO + [H] | 438.8 |
| cyclopropyl | OOCC(O)CC1CC1 | [O]C(COO)CC1CC1 + [H] | 444.9 |
| vinyl | C=CCC(O)COO | C=CCC([O])COO + [H] | 448.9 |
| H | CC(O)COO | CC([O])COO + [H] | 446.7 |

| substituent | molecule | product | bond dissociation enthalpy (kJ/mol) |
| --- | --- | --- | --- |
| chloro | COC(=O)COC(=O)NCCl | COC(=O)C[O] + O=[C]NCCl | 430.5 |
| methoxycarbonyl | COC(=O)CNC(=O)OCC(=O)OC | COC(=O)CN[C]=O + COC(=O)C[O] | 424.8 |
| methyl | CCNC(=O)OCC(=O)OC | CCN[C]=O + COC(=O)C[O] | 425.0 |
| hydroxymethyl | COC(=O)COC(=O)NCCO | COC(=O)C[O] + O=[C]NCCO | 432.3 |
| cyano | COC(=O)COC(=O)NCC#N | COC(=O)C[O] + N#CCN[C]=O | 429.1 |
| trifluoromethyl | COC(=O)COC(=O)NCC(F)(F)F | COC(=O)C[O] + O=[C]NCC(F)(F)F | 429.0 |
| formyl | COC(=O)COC(=O)NCC=O | COC(=O)C[O] + O=[C]NCC=O | 422.4 |
| ethyl | CCCNC(=O)OCC(=O)OC | CCCN[C]=O + COC(=O)C[O] | 425.1 |
| acetyl | COC(=O)COC(=O)NCC(C)=O | COC(=O)C[O] + CC(=O)CN[C]=O | 421.6 |
| ethynyl | C#CCNC(=O)OCC(=O)OC | C#CCN[C]=O + COC(=O)C[O] | 423.7 |
| cyclopropyl | COC(=O)COC(=O)NCC1CC1 | COC(=O)C[O] + O=[C]NCC1CC1 | 424.3 |
| methylsulfonyl | COC(=O)COC(=O)NCS(C)(=O)=O | COC(=O)C[O] + CS(=O)(=O)CN[C]=O | 437.9 |
| isopropyl | COC(=O)COC(=O)NCC(C)C | COC(=O)C[O] + CC(C)CN[C]=O | 422.6 |
| amino | COC(=O)COC(=O)NCN | COC(=O)C[O] + NCN[C]=O | 421.6 |
| methylthio | COC(=O)COC(=O)NCSC | COC(=O)C[O] + CSCN[C]=O | 429.5 |
| carbamoyl | COC(=O)COC(=O)NCC(N)=O | COC(=O)C[O] + NC(=O)CN[C]=O | 425.8 |
| dimethylamino | COC(=O)COC(=O)NCN(C)C | COC(=O)C[O] + CN(C)CN[C]=O | 422.7 |
| bromo | COC(=O)COC(=O)NCBr | COC(=O)C[O] + O=[C]NCBr | 429.7 |
| tert-butyl | COC(=O)COC(=O)NCC(C)(C)C | COC(=O)C[O] + CC(C)(C)CN[C]=O | 424.0 |
| vinyl | C=CCNC(=O)OCC(=O)OC | C=CCN[C]=O + COC(=O)C[O] | 424.6 |

**Deprotonation enthalpy**

| substituent | molecule | product | deprotonation enthalpy (kJ/mol) |
| --- | --- | --- | --- |
| benzyl | NCCC(=O)CC(O)Cc1ccccc1 | NC[CH-]C(=O)CC(O)Cc1ccccc1 | 1461.1 |
| cyclobutyl | NCCC(=O)CC(O)C1CCC1 | NC[CH-]C(=O)CC(O)C1CCC1 | 1465.6 |
| methylthio | CSC(O)CC(=O)CCN | CSC(O)CC(=O)[CH-]CN | 1459.4 |
| trifluoromethoxy | NCCC(=O)CC(O)OC(F)(F)F | NC[CH-]C(=O)CC(O)OC(F)(F)F | 1425.2 |
| 4-cyanophenyl | N#Cc1ccc(C(O)CC(=O)CCN)cc1 | N#Cc1ccc(C(O)CC(=O)[CH-]CN)cc1 | 1435.8 |
| H | NCCC(=O)CCO | NC[CH-]C(=O)CCO | 1473.8 |